Calculated acidities (isolated molecules, 298.15 K, from a machine-learned potential, ±2 kJ/mol):

**C#CC1CC1C=CC1CCC1**

ion formed: atom, deprotonation enthalpy (kJ/mol)
[C-]#CC1CC1C=CC1CCC1: C, 1577.2

**NC(=O)CS(=O)(=O)NCCc1ccccc1**

NC(=O)CS(=O)(=O)[N-]CCc1ccccc1: N, 1407.8
[NH-]C(=O)CS(=O)(=O)NCCc1ccccc1: N, 1430.5
NC(=O)[CH-]S(=O)(=O)NCCc1ccccc1: C, 1432.5